Computed reaction enthalpies from bond strengths (gas phase, 298.15 K, bond dissociation enthalpies in kJ/mol, ±1.8 kJ/mol)

N#CCOCN + Br -> NBr + COCC#N; broken N-C in N#CCOCN 376, Br-H in Br 365; formed N-Br in NBr 218, C-H in COCC#N 410; ΔH 741 - 628 = 113 kJ/mol